Effects of one substituent, calculated (gas phase, 298.15 K, ±0.02 eV)

**Bond dissociation enthalpy**

substituent: molecule | product | bond dissociation enthalpy (eV)
- fluoro: Fc1ccc(S)cc1 | Fc1c[c]c(S)cc1 + [H] | 4.901
- acetoxy: CC(=O)Oc1ccc(S)cc1 | CC(=O)Oc1c[c]c(S)cc1 + [H] | 4.900
- hydroxymethyl: OCc1ccc(S)cc1 | OCc1c[c]c(S)cc1 + [H] | 4.887
- azidocarbonyl: [N-]=[N+]=NC(=O)c1ccc(S)cc1 | [N-]=[N+]=NC(=O)c1c[c]c(S)cc1 + [H] | 4.935
- peroxycarboxy: O=C(OO)c1ccc(S)cc1 | O=C(OO)c1c[c]c(S)cc1 + [H] | 4.917
- isopropenyl: C=C(C)c1ccc(S)cc1 | C=C(C)c1c[c]c(S)cc1 + [H] | 4.885
- methyl: Cc1ccc(S)cc1 | Cc1c[c]c(S)cc1 + [H] | 4.885
- diazomethyl: [N-]=[N+]=Cc1ccc(S)cc1 | [N-]=[N+]=Cc1c[c]c(S)cc1 + [H] | 4.890
- benzyl: Sc1ccc(Cc2ccccc2)cc1 | Sc1[c]cc(Cc2ccccc2)cc1 + [H] | 4.885
- vinyl: C=Cc1ccc(S)cc1 | C=Cc1c[c]c(S)cc1 + [H] | 4.895
- amino: Nc1ccc(S)cc1 | Nc1c[c]c(S)cc1 + [H] | 4.907
- hydroxy: Oc1ccc(S)cc1 | Oc1c[c]c(S)cc1 + [H] | 4.903
- ethynyl: C#Cc1ccc(S)cc1 | C#Cc1c[c]c(S)cc1 + [H] | 4.901
- nitrosooxy: O=NOc1ccc(S)cc1 | O=NOc1c[c]c(S)cc1 + [H] | 4.900
- carboxy: O=C(O)c1ccc(S)cc1 | O=C(O)c1c[c]c(S)cc1 + [H] | 4.932
- aminomethyl: NCc1ccc(S)cc1 | NCc1c[c]c(S)cc1 + [H] | 4.879
- carboxymethyl: O=C(O)Cc1ccc(S)cc1 | O=C(O)Cc1c[c]c(S)cc1 + [H] | 4.897
- phenyl: Sc1ccc(-c2ccccc2)cc1 | Sc1[c]cc(-c2ccccc2)cc1 + [H] | 4.889
- cyano: N#Cc1ccc(S)cc1 | N#Cc1c[c]c(S)cc1 + [H] | 4.921
- acetyl: CC(=O)c1ccc(S)cc1 | CC(=O)c1c[c]c(S)cc1 + [H] | 4.893
- methylperoxy: COOc1ccc(S)cc1 | COOc1c[c]c(S)cc1 + [H] | 4.894
- dihydroxyboryl: OB(O)c1ccc(S)cc1 | OB(O)c1c[c]c(S)cc1 + [H] | 4.882

- isopropenyl: C=C(C)CC(CO)C1CC1 | C=C(C)CC(C[O])C1CC1 + [H] | 4.554
- dimethylphosphino: CP(C)CC(CO)C1CC1 | CP(C)CC(C[O])C1CC1 + [H] | 4.569
- difluoromethyl: OCC(CC(F)F)C1CC1 | [O]CC(CC(F)F)C1CC1 + [H] | 4.542
- hydroxy: OCC(CO)C1CC1 | [O]CC(CO)C1CC1 + [H] | 4.554
- methoxy: COCC(CO)C1CC1 | COCC(C[O])C1CC1 + [H] | 4.592
- 4-pyridyl: OCC(Cc1ccncc1)C1CC1 | [O]CC(Cc1ccncc1)C1CC1 + [H] | 4.553
- hydroxymethyl: OCCC(CO)C1CC1 | [O]CC(CCO)C1CC1 + [H] | 4.532
- H: CC(CO)C1CC1 | CC(C[O])C1CC1 + [H] | 4.557

**Loss of hydrogen from the alcohol**

substituent: molecule | product | reaction enthalpy (eV)
- acetoxy: CC(=O)OC(O)CCC(=O)O | CC(=O)OC(=O)CCC(=O)O + [H][H] | 0.643
- amino: NC(O)CCC(=O)O | NC(=O)CCC(=O)O + [H][H] | 0.067
- fluoromethyl: O=C(O)CCC(O)CF | O=C(O)CCC(=O)CF + [H][H] | 0.732
- methyl: CC(O)CCC(=O)O | CC(=O)CCC(=O)O + [H][H] | 0.577
- hydroxy: O=C(O)CCC(O)O | O=C(O)CCC(=O)O + [H][H] | 0.099
- 4-nitrophenyl: O=C(O)CCC(O)c1ccc([N+](=O)[O-])cc1 | O=C(O)CCC(=O)c1ccc([N+](=O)[O-])cc1 + [H][H] | 0.618
- propynyl: CC#CC(O)CCC(=O)O | CC#CC(=O)CCC(=O)O + [H][H] | 0.604
- H: O=C(O)CCCO | O=CCCC(=O)O + [H][H] | 0.734
- phenyl: O=C(O)CCC(O)c1ccccc1 | O=C(O)CCC(=O)c1ccccc1 + [H][H] | 0.543
- carboxy: O=C(O)CCC(O)C(=O)O | O=C(O)CCC(=O)C(=O)O + [H][H] | 0.832